Computed geometry of CCC(=O)N(C)CCO, C6H13NO2 (isolated molecules, Å, at the energy minimum)

22
C6H13NO2
C 0.71 -2.49 0.72
C 1.57 -1.40 0.08
C 0.98 -0.03 0.34
O 1.27 0.58 1.37
N 0.10 0.48 -0.55
C -0.42 -0.22 -1.71
C -0.39 1.84 -0.34
C -1.60 1.92 0.57
O -1.31 1.54 1.90
H 0.60 -2.30 1.79
H 1.17 -3.46 0.59
H -0.28 -2.52 0.28
H 1.72 -1.58 -0.98
H 2.55 -1.38 0.55
H -0.23 -1.28 -1.64
H 0.02 0.17 -2.63
H -1.50 -0.08 -1.76
H 0.42 2.43 0.08
H -0.65 2.25 -1.32
H -2.39 1.27 0.18
H -1.98 2.94 0.55
H -0.38 1.30 1.95

Rotational constants (GHz): 2.312, 1.167, 0.975